Reaction enthalpies from bond strengths (calculated, isolated molecules, 298.15 K, bond dissociation enthalpies in kJ/mol, ±2 kJ/mol)

CC(=O)CC(C)(O)C#N + ammonia (N) -> CC(=O)CC(C)(N)C#N + water (O); broken C-O in CC(=O)CC(C)(O)C#N 366, N-H in ammonia (N) 449; formed C-N in CC(=O)CC(C)(N)C#N 327, O-H in water (O) 496; ΔH 815 - 823 = -8 kJ/mol

c1ccc(Oc2ccc(-c3cccs3)cc2)cc1 + water (O) -> hydroperoxybenzene (OOc1ccccc1) + (2-thienyl)benzene (c1ccc(-c2cccs2)cc1); broken O-C in c1ccc(Oc2ccc(-c3cccs3)cc2)cc1 340, O-H in water (O) 496; formed O-O in hydroperoxybenzene (OOc1ccccc1) 95, C-H in (2-thienyl)benzene (c1ccc(-c2cccs2)cc1) 472; ΔH 836 - 567 = 269 kJ/mol

CCNC(=O)CC(=O)O + water (O) -> CCNC(=O)CO + formic acid (O=CO); broken C-C in CCNC(=O)CC(=O)O 376, O-H in water (O) 496; formed C-O in CCNC(=O)CO 386, C-H in formic acid (O=CO) 412; ΔH 872 - 798 = 74 kJ/mol

COc1ccc(CC(=O)OC(=O)CC2CO2)cc1 + chlorine (ClCl) -> hydrogen chloride (Cl) + COc1ccc(CC(=O)OC(=O)CC2CO2)cc1Cl; broken H-C in COc1ccc(CC(=O)OC(=O)CC2CO2)cc1 471, Cl-Cl in chlorine (ClCl) 242; formed H-Cl in hydrogen chloride (Cl) 431, C-Cl in COc1ccc(CC(=O)OC(=O)CC2CO2)cc1Cl 394; ΔH 713 - 825 = -112 kJ/mol

C=CC1CCCC(C)C1 + chlorine (ClCl) -> C=CC1CCCC(C)(Cl)C1 + hydrogen chloride (Cl); broken C-H in C=CC1CCCC(C)C1 407, Cl-Cl in chlorine (ClCl) 242; formed C-Cl in C=CC1CCCC(C)(Cl)C1 360, H-Cl in hydrogen chloride (Cl) 431; ΔH 649 - 791 = -142 kJ/mol